Geometry, calculated (gas phase, Å, at the energy minimum)

24
C5H14N4O
H -0.9804 -2.2098 1.3800
H -2.8606 -0.2117 1.1568
C -0.2030 0.8689 0.4041
H 1.7925 0.5253 -1.3642
N 1.0007 -0.0812 -1.5502
O 0.7169 2.7271 -1.5377
H -1.1791 2.3035 -1.5642
H 2.0976 -0.6058 0.9683
H 0.1173 -0.1802 2.2531
H 1.2814 -2.1490 1.1742
N -2.3452 -0.8505 1.7453
H 2.1034 -1.8017 -1.1797
N -0.3499 1.8237 -1.9022
H 0.3600 -2.0015 -1.1163
H -1.1377 1.3548 0.6975
N -1.1965 -1.2875 1.0260
C -0.0231 -0.4285 1.1889
H 0.6088 1.5557 0.6489
C 1.2081 -1.1737 0.6848
H -1.0529 -0.0117 -1.3662
H 1.1248 2.8981 -2.3885
H -2.0680 -0.3367 2.5792
C -0.1947 0.6126 -1.1048
C 1.1795 -1.3402 -0.8333

Structure: NN[C@H]1CCN[C@H](NO)C1

24
C5H14N4O
H 0.2480 0.5958 3.0963
H 1.0370 -0.7033 2.2202
H -1.6423 0.3335 1.7222
N -0.9562 -0.4147 1.7367
H 2.1889 2.0018 -0.8869
H -0.2204 -1.8503 0.4472
H -1.1424 0.8065 -0.7259
C -0.4342 -0.0242 -0.6609
H -2.5198 -2.0609 0.9076
N 1.7386 1.0168 -2.5244
H 2.1110 0.0740 -2.4317
C 0.3432 0.1342 2.1148
H -0.4040 -0.5260 -1.6283
C 0.8945 1.1341 1.1009
C 0.9387 0.5216 -0.2909
H -2.8482 -1.9183 -1.6027
O -2.2207 -2.3213 -0.9999
N -2.2701 -1.4471 0.1381
H 0.9010 0.9530 -3.0852
C -0.9100 -0.9967 0.4060
N 1.3686 1.5336 -1.2485
H 1.8930 1.4610 1.4032
H 0.2540 2.0193 1.0684
H 1.6517 -0.3224 -0.2762

Structure: NN[C@H]1CCN[C@@H](NO)C1

26
C8H11BrN4O2
H -0.4799 -0.1643 2.3575
C -0.8289 -1.0224 0.4266
C -2.4438 0.3404 1.5790
H -2.3647 1.1996 2.2437
H 0.6952 -2.0795 1.2449
O 1.4921 0.4017 -1.8023
H -1.6133 -1.5216 2.3977
O -0.0293 2.1056 0.9197
N -2.3177 0.7322 0.1571
N 0.8287 -2.3866 -0.6939
N 0.5268 -1.5375 0.4095
H 2.7689 2.6857 0.1294
C 2.5170 1.9370 -0.5986
H -1.0289 0.1636 -1.4094
H -2.4429 1.7276 0.0450
C 0.0981 1.2852 0.0310
H -3.4149 -0.1286 1.7345
C 2.7454 0.6352 -2.2303
H 0.0088 -2.9309 -0.9530
C 1.3522 1.2548 -0.7278
H 1.0565 -1.7965 -1.4816
C -1.0185 0.3093 -0.3273
H -1.5332 -1.7379 -0.0189
N 3.4096 1.5238 -1.5753
Br 3.3171 -0.3468 -3.6847
C -1.3005 -0.6491 1.8275

Structure: NN[C@H]1CCN[C@H]1C(=O)c1cnc(Br)o1

42
C14H20N6O2
C 0.9893 0.8108 -2.5770
H 0.6533 -2.7459 -1.0191
H 1.9453 0.6220 -3.0762
N 0.1030 -4.4798 0.5332
H 2.4692 -1.0544 -1.2951
N -0.9132 -5.7157 2.1261
C -0.2083 0.7416 -0.3723
C -1.8578 2.6120 0.0850
N 2.1213 0.0748 1.8601
H 2.9916 0.4608 2.1814
H -2.7720 2.5785 2.0354
C 0.5979 2.2758 -2.7189
H -1.4079 2.1397 -2.4176
H -1.0604 2.9901 2.0411
O -1.0527 -4.3563 2.4146
H 0.2327 0.1830 -3.0540
N 0.6458 -1.8826 -1.5491
C -0.5480 2.2352 -0.5825
H 0.4610 2.5417 -3.7666
H -2.3101 0.2709 1.5042
N 1.5360 -0.9644 -0.9057
H 2.1262 -0.7179 1.2346
C 1.1025 0.4224 -1.1053
H 1.8941 1.0350 -0.6573
H 0.9575 -2.0878 -2.4910
H -2.0629 3.6616 -0.1238
C 1.0614 0.9173 1.8288
C -0.4285 -3.6969 1.4306
C -0.2310 -5.7170 1.0173
C -0.4027 -2.2867 1.4490
H 0.2536 2.8323 -0.1329
H 0.0411 -6.6392 0.5343
C -0.2642 -1.0970 1.2915
O 1.0914 2.0385 2.3002
C -0.2066 0.3582 1.1467
H -1.3737 0.7081 2.9232
N -0.6155 2.6078 -1.9906
C -1.8079 2.3497 1.5790
H -2.6649 2.0266 -0.3720
H -1.0050 0.1479 -0.8339
C -1.4804 0.8905 1.8535
H 1.3996 2.9089 -2.3285

Structure: NN[C@H]1CCN[C@H]2CCC[C@](C#Cc3ncno3)(C(N)=O)[C@H]12